## Geometry, calculated (gas phase, Å, at the energy minimum)

### C#C/C=C/C=C\C=C\c1ccc(Cl)cc1, C14H11Cl

Rotational constants (GHz): 1.207, 0.151, 0.135

26
C#C/C=C/C=C\C=C\c1ccc(Cl)cc1
C 5.5305 2.1836 -1.6172
C 4.4379 2.6143 -1.3318
C 3.1650 3.1493 -0.9988
C 2.1004 2.3854 -0.6775
C 0.8165 2.9501 -0.3407
C -0.2948 2.2530 -0.0078
C -0.4087 0.8169 0.0754
C -1.5610 0.2067 0.4155
C -1.7862 -1.2315 0.5346
C -3.0431 -1.6864 0.9450
C -3.3159 -3.0410 1.0845
C -2.3155 -3.9604 0.8081
Cl -2.6355 -5.6520 0.9796
C -1.0554 -3.5414 0.3934
C -0.7990 -2.1870 0.2589
H 6.4875 1.7987 -1.8676
H 3.0670 4.2283 -1.0090
H 2.2226 1.3103 -0.6742
H 0.7517 4.0317 -0.3599
H -1.1935 2.8137 0.2220
H 0.4688 0.2218 -0.1416
H -2.4216 0.8319 0.6318
H -3.8206 -0.9656 1.1610
H -4.2895 -3.3816 1.4033
H -0.2907 -4.2732 0.1799
H 0.1831 -1.8756 -0.0669

### C#C/C=C/C=C\C=C\c1ccc([N+](=O)[O-])cc1, C14H11NO2

Rotational constants (GHz): 1.073, 0.138, 0.122

28
C#C/C=C/C=C\C=C\c1ccc([N+](=O)[O-])cc1
C -4.4135 3.5646 -3.1689
C -4.2793 2.3928 -2.9058
C -4.1479 1.0102 -2.6089
C -3.1106 0.4967 -1.9160
C -2.9983 -0.9120 -1.6275
C -1.9919 -1.5077 -0.9459
C -0.8437 -0.8460 -0.3757
C 0.1161 -1.5189 0.2897
C 1.3089 -0.9459 0.9068
C 1.6307 0.4172 0.8290
C 2.7691 0.9163 1.4364
C 3.5955 0.0415 2.1295
N 4.8014 0.5670 2.7753
O 5.0227 1.7651 2.6730
O 5.5131 -0.2243 3.3771
C 3.3163 -1.3112 2.2276
C 2.1718 -1.7941 1.6113
H -4.5273 4.5955 -3.3948
H -4.9320 0.3530 -2.9660
H -2.3398 1.1726 -1.5698
H -3.8004 -1.5391 -1.9984
H -2.0397 -2.5814 -0.8075
H -0.7656 0.2274 -0.4891
H 0.0072 -2.5935 0.3935
H 0.9895 1.0975 0.2879
H 3.0273 1.9621 1.3837
H 3.9837 -1.9577 2.7748
H 1.9369 -2.8477 1.6786

### C#CC/C=C/C=C/C=C/Br, C9H9Br

Rotational constants (GHz): 4.645, 0.185, 0.178

19
C#CC/C=C/C=C/C=C/Br
C -2.4053 0.9725 3.1371
C -2.6160 0.1703 2.2630
C -2.8648 -0.8009 1.2014
C -1.7616 -0.9135 0.1871
C -0.6169 -0.2187 0.2012
C 0.4115 -0.3709 -0.8052
C 1.5671 0.3212 -0.8028
C 2.5853 0.1577 -1.8173
C 3.7284 0.8502 -1.8078
Br 5.0475 0.6351 -3.1266
H -2.2313 1.6766 3.9119
H -3.7957 -0.5387 0.6926
H -3.0395 -1.7809 1.6526
H -1.9387 -1.6273 -0.6101
H -0.4390 0.4950 0.9979
H 0.2282 -1.0861 -1.6011
H 1.7566 1.0375 -0.0105
H 2.3997 -0.5577 -2.6094
H 3.9845 1.5787 -1.0539